Calculated tautomeric equilibria (gas phase, 298.15 K, ±0.03 eV)

tautomer A,tautomer B,ΔH (A to B) (eV),ΔG (A to B) (eV)
C=C(O)Oc1cccc2cc(OC)[nH]c12,COc1cc2cccc(OC(C)=O)c2[nH]1,-1.063,-1.074